**Enthalpies of homolysis of CC(=CS(C)=O)CF (calculated, isolated molecules, 298.15 K, ±1.9 kJ/mol)**

{"bond": "C-H", "radicals_formed": "CC(=[C]S(C)=O)CF + hydrogen atom ([H])", "enthalpy_of_homolysis_kj_per_mol": 448}
{"bond": "C-H", "radicals_formed": "[CH2]S(=O)C=C(C)CF + hydrogen atom ([H])", "enthalpy_of_homolysis_kj_per_mol": 425}
{"bond": "C-C", "radicals_formed": "methyl radical ([CH3]) + CS(=O)C=[C]CF", "enthalpy_of_homolysis_kj_per_mol": 412}
{"bond": "C-F", "radicals_formed": "[CH2]C(C)=CS(C)=O + fluorine atom ([F])", "enthalpy_of_homolysis_kj_per_mol": 410}
{"bond": "C-C", "radicals_formed": "C[C]=CS(C)=O + [CH2]F", "enthalpy_of_homolysis_kj_per_mol": 402}
{"bond": "C-H", "radicals_formed": "[CH2]C(=CS(C)=O)CF + hydrogen atom ([H])", "enthalpy_of_homolysis_kj_per_mol": 368}
{"bond": "C-H", "radicals_formed": "CC([CH]F)=CS(C)=O + hydrogen atom ([H])", "enthalpy_of_homolysis_kj_per_mol": 355}
{"bond": "C-S", "radicals_formed": "[CH]=C(C)CF + C[S]=O", "enthalpy_of_homolysis_kj_per_mol": 266}
{"bond": "C-S", "radicals_formed": "CC(=C[S]=O)CF + methyl radical ([CH3])", "enthalpy_of_homolysis_kj_per_mol": 210}